Calculated bonds broken and formed (gas phase, 298.15 K, bond dissociation enthalpies in kJ/mol, ±3 kJ/mol):

CC(C)(C)c1cccc(S(=O)(=O)NCF)c1 + hydrogen ([H][H]) -> hydrogen fluoride (F) + CNS(=O)(=O)c1cccc(C(C)(C)C)c1; broken F-C in CC(C)(C)c1cccc(S(=O)(=O)NCF)c1 468, H-H in hydrogen ([H][H]) 435; formed F-H in hydrogen fluoride (F) 570, C-H in CNS(=O)(=O)c1cccc(C(C)(C)C)c1 401; ΔH 903 - 971 = -68 kJ/mol

CC(C)CNS(=O)(=O)c1cccc(Br)c1 + water (O) -> CC(O)CNS(=O)(=O)c1cccc(Br)c1 + methane (C); broken C-C in CC(C)CNS(=O)(=O)c1cccc(Br)c1 373, O-H in water (O) 496; formed C-O in CC(O)CNS(=O)(=O)c1cccc(Br)c1 408, C-H in methane (C) 438; ΔH 869 - 846 = 23 kJ/mol